Conformers, computed (gas phase, atoms numbered as in the SMILES, hydrogens last, ±0.1 kcal/mol):

O=S(=O)(C#C[C@H]1CCCSC1)N[C@H]1CC[C@@H]2CCCCN[C@H]2C1:

conformer: shape | relative energy (kcal/mol)
1: O1-S2-N12-C13 -46°; S2-N12-C13-C14 127°; hydrogen bond N12-H···N21 2.02 Å | 0.00
2: O1-S2-N12-C13 51°; S2-N12-C13-C14 140° | 5.76
3: O1-S2-N12-C13 52°; S2-N12-C13-C14 119° | 5.77
4: O1-S2-N12-C13 163°; S2-N12-C13-C14 144°; hydrogen bond N12-H···N21 2.08 Å | 5.78
5: O1-S2-N12-C13 37°; S2-N12-C13-C14 77° | 6.31

O=S(=O)(C#C[C@H]1CCCSC1)N[C@H]1CC[C@@H]2CCCCN[C@@H]2C1:

1: O1-S2-N12-C13 37°; S2-N12-C13-C14 -79°; C5 on C6 equatorial; N12 on C13 equatorial; C17 on C16 equatorial; N21 on C22 axial | 0.00
2: O1-S2-N12-C13 -55°; S2-N12-C13-C14 117° | 0.85
3: O1-S2-N12-C13 -55°; S2-N12-C13-C14 112° | 0.86
4: O1-S2-N12-C13 172°; S2-N12-C13-C14 106° | 0.88
5: O1-S2-N12-C13 -158°; S2-N12-C13-C14 178° | 2.98

C(=N/c1nnc2cncnc2n1)/c1ccccc1:

1: C1-N2-C3-N4 -70°; N2-C1-C13-C14 -28° | 0.00
2: C1-N2-C3-N4 111°; N2-C1-C13-C14 152° | 0.03
3: C1-N2-C3-N4 -108°; N2-C1-C13-C14 -151° | 0.04